One bond to hydrogen stretched or pressed, computed positions (Å) and forces (eV/Å, ±0.009). Atoms in the order of the SMILES, hydrogens last

molecule                   bond    relaxed length (Å)  length (Å)  force on H, away from its neighbour (eV/Å)  energy above the relaxed shape (eV)
C[S@@](=O)/C=C/[C@@H](O)F  C5–H13  1.08                0.99        3.91                                        0.16
C[C@@H](O)Oc1ccccc1        C7–H17  1.09                1.41        -4.75                                       1.04

C[S@@](=O)/C=C/[C@@H](O)F:

15
positions, forces
C -1.65 1.91 -0.66 0.01 0.00 0.02
S 0.00 1.55 -1.28 0.02 -0.02 0.02
O 0.96 2.29 -0.44 -0.01 -0.01 0.00
C 0.03 -0.14 -0.74 -0.10 -0.06 -0.07
C 0.97 -0.53 0.12 -2.44 -2.51 -1.28
C 1.10 -1.93 0.63 -0.08 -0.02 -0.07
O 1.04 -1.99 2.00 -0.01 0.03 0.03
F 0.10 -2.71 0.08 0.02 0.00 0.01
H -1.86 2.94 -0.92 0.00 0.00 0.00
H -2.37 1.25 -1.14 -0.01 0.00 0.00
H -1.65 1.77 0.42 0.00 0.00 -0.02
H -0.70 -0.81 -1.19 0.01 0.01 0.00
H 1.61 0.15 0.46 2.57 2.60 1.38
H 2.04 -2.38 0.33 0.01 0.00 0.00
H 0.32 -1.43 2.30 0.02 -0.02 0.00

C[C@@H](O)Oc1ccccc1:

20
positions, forces
C -0.11 3.20 -0.10 -0.01 0.03 0.01
C 0.19 1.83 0.45 -0.01 0.01 0.00
O -0.08 1.72 1.82 0.01 -0.01 0.00
O -0.58 0.92 -0.31 0.03 -0.07 0.02
C -0.24 -0.41 -0.26 -0.04 -0.02 -0.05
C 0.65 -0.96 0.65 0.25 -0.09 0.28
C 0.93 -2.32 0.59 2.60 -1.59 2.66
C 0.33 -3.13 -0.36 0.21 -0.25 0.18
C -0.57 -2.57 -1.26 0.04 0.11 0.07
C -0.86 -1.21 -1.22 -0.04 0.01 -0.04
H 0.45 3.95 0.45 -0.01 -0.02 0.00
H -1.18 3.41 0.01 0.01 -0.01 0.00
H 0.14 3.25 -1.15 0.00 0.00 0.00
H 1.25 1.58 0.35 0.02 0.00 0.00
H -1.00 1.97 1.96 0.00 0.00 0.00
H 1.10 -0.35 1.42 -0.01 0.01 -0.01
H 1.84 -2.88 1.51 -3.05 1.88 -3.12
H 0.55 -4.19 -0.40 -0.01 0.01 -0.01
H -1.05 -3.19 -2.01 0.01 -0.03 0.01
H -1.55 -0.76 -1.91 0.02 -0.01 0.01